**Bonds broken and formed (calculated, gas phase, 298.15 K, bond dissociation enthalpies in kcal/mol, machine-learned potential, ±0.5 kcal/mol)**

CSCC(=O)C=CCC#N + ClCl → Cl + N#CCC=CC(=O)CSCCl
Broken: H-C in CSCC(=O)C=CCC#N 94.7, Cl-Cl in ClCl 57.8
Formed: H-Cl in Cl 103.0, C-Cl in N#CCC=CC(=O)CSCCl 75.5
ΔH = 152.5 - 178.5 = -26.0 kcal/mol